## Enthalpies of isomers, computed (gas phase, 298.15 K)

### C6H10O2S (±0.008 eV)

isomer	relative enthalpy (eV)
CS[C@@H]1C[C@@H](C=O)CO1	0.000
CS[C@@H]1C[C@H](C=O)CO1	0.046

### C10H16O6S (±0.012 eV)

isomer	relative enthalpy (eV)
CS(=O)(=O)CC(=O)[C@@H]1C[C@@H](C(=O)O)CCCO1	0.000
CS(=O)(=O)CC(=O)[C@@H]1C[C@H](C(=O)O)CCCO1	0.029

### C11H20ClPS (±0.01 eV)

isomer	relative enthalpy (eV)
CP(C)[C@@H]1C[C@@H]2CCCS[C@H]2C[C@@H]1Cl	0.000
CP(C)[C@@H]1C[C@H]2CCCS[C@@H]2C[C@H]1Cl	0.012
CP(C)[C@@H]1C[C@@H]2CCCS[C@H]2C[C@H]1Cl	0.041
CP(C)[C@@H]1C[C@H]2CCCS[C@@H]2C[C@@H]1Cl	0.293

### C18H28N4O2 (±0.015 eV)

isomer	relative enthalpy (eV)
CCO[C@@H]1NCCC[C@]1(CCc1nnccc1CO)[C@@H](C)CC#N	0.000
CCO[C@@H]1NCCC[C@@]1(CCc1nnccc1CO)[C@@H](C)CC#N	0.034
CCO[C@@H]1NCCC[C@@]1(CCc1nnccc1CO)[C@H](C)CC#N	0.036
CCO[C@@H]1NCCC[C@]1(CCc1nnccc1CO)[C@H](C)CC#N	0.057

### C9H17OP (±0.009 eV)

isomer	relative enthalpy (eV)
CC(=O)C[C@@H]1CC[C@H]1P(C)C	0.000
CC(=O)C[C@@H]1CC[C@@H]1P(C)C	0.018

### C4H10BNO3 (±0.008 eV)

isomer	relative enthalpy (eV)
C/N=C(\COC)B(O)O	0.000
C/N=C(/COC)B(O)O	0.048

### C5H8BrNO2 (±0.008 eV)

isomer	relative enthalpy (eV)
CC(=O)OC/C=N/CBr	0.000
CC(=O)OC/C=N\CBr	0.089

### C13H17Br (±0.03 eV)

isomer	relative enthalpy (eV)
Cc1ccc([C@H]2CC[C@H](Br)CC2)cc1	0.000
Br[C@@H]1CCCC[C@@H]1Cc1ccccc1	0.041
Br[C@@H]1CCC[C@H](Cc2ccccc2)C1	0.059
Br[C@H]1CC[C@H](Cc2ccccc2)CC1	0.060
C=C(C)CC[C@@H](Br)Cc1ccccc1	0.803
C=CCCC[C@@H](Br)Cc1ccccc1	0.994
Cc1ccc(CC[C@@H](Br)C2CC2)cc1	1.147
Br[C@@H](CCCc1ccccc1)C1CC1	1.226